Computed binding of pairs of molecules (gas phase, best geometry found, against the relaxed molecules far apart, ±0.004 eV):

{"pair": "CS[C@@H](C)Br with CC(=O)O (acetic acid)", "energy_gained_on_contact_ev": 0.164}
{"pair": "CC(=O)[O-] (acetate) with CS(C)(=O)=O (dimethyl sulfone)", "energy_gained_on_contact_ev": 1.056}
{"pair": "O=C=C[N+](=O)[O-] with NC=O (formamide)", "energy_gained_on_contact_ev": 0.451}
{"pair": "Fn1cccc1 with Clc1ccccc1 (chlorobenzene)", "energy_gained_on_contact_ev": 0.173}
{"pair": "C=C(C)CCl with COC=O (methyl formate)", "energy_gained_on_contact_ev": 0.204}
{"pair": "NCCCN=O with Cl (hydrogen chloride)", "energy_gained_on_contact_ev": 0.408}
{"pair": "C[C@@H](F)[C@@H]1CO1 with NC=O (formamide)", "energy_gained_on_contact_ev": 0.259}
{"pair": "C[C@@](O)(Br)C#N with C#C (acetylene)", "energy_gained_on_contact_ev": 0.255}

20
CS[C@@H](C)Br and CC(=O)O, energy gained on contact 0.164 eV
C -0.5946 -0.8813 1.5564
S -1.5632 0.0158 0.3370
C -1.8644 -1.2838 -0.8429
C -2.8535 -0.8222 -1.8901
Br -0.2049 -1.8724 -1.7518
H -1.1986 -1.6451 2.0405
H 0.2738 -1.3302 1.0783
H -0.2532 -0.1496 2.2829
H -2.1948 -2.1843 -0.3335
H -3.7996 -0.5755 -1.4086
H -2.4792 0.0618 -2.4029
H -3.0188 -1.6065 -2.6244
C 2.0815 1.2755 -0.3485
C 2.4272 1.6010 1.0695
O 1.7155 1.4440 2.0289
O 3.6762 2.1020 1.1799
H 1.0364 0.9950 -0.4179
H 2.2932 2.1314 -0.9849
H 2.7068 0.4508 -0.6872
H 3.8144 2.2735 2.1195

18
CC(=O)[O-] and CS(C)(=O)=O, energy gained on contact 1.056 eV
C -1.2083 -1.5590 2.6722
C -0.6812 -0.8261 1.4286
O 0.0044 0.2048 1.6461
O -0.9602 -1.3342 0.3146
H -1.4869 -0.8439 3.4449
H -2.0505 -2.2007 2.4208
H -0.4054 -2.1820 3.0712
C -0.6367 1.4195 -1.1901
S 0.9137 1.1651 -1.9752
C 1.6263 -0.1353 -1.0338
O 0.6848 0.6957 -3.3212
O 1.7182 2.3526 -1.8118
H -1.1991 0.4901 -1.2372
H -1.1151 2.2342 -1.7297
H -0.4522 1.6503 -0.1429
H 1.6923 0.1926 0.0014
H 2.5978 -0.3313 -1.4826
H 0.9580 -0.9924 -1.0752

13
O=C=C[N+](=O)[O-] and NC=O, energy gained on contact 0.451 eV
O -3.9861 -0.3237 -0.0702
C -2.8413 -0.3928 -0.0278
C -1.5116 -0.4213 0.0162
N -0.9379 -1.7055 0.1979
O 0.2888 -1.7768 0.2490
O -1.6894 -2.6695 0.2941
H -0.8817 0.4564 -0.0829
N 2.2212 0.5215 0.0102
C 1.6525 1.7201 -0.1922
O 0.4504 1.9161 -0.2617
H 1.6411 -0.3004 0.1089
H 3.2182 0.4365 0.0512
H 2.3758 2.5394 -0.2929